**Calculated reaction enthalpies from bond strengths (gas phase, 298.15 K, bond dissociation enthalpies in kcal/mol, ±0.5 kcal/mol)**

C#CN1CCC(S)C1 + water, O → C#CN1CCC(O)C1 + hydrogen sulfide, S
Broken: C-S in C#CN1CCC(S)C1 72.3, O-H in water, O 118.6
Formed: C-O in C#CN1CCC(O)C1 94.2, S-H in hydrogen sulfide, S 90.9
ΔH = 190.9 - 185.1 = 5.8 kcal/mol